Computed reaction energies (gas phase, 298.15 K, from a machine-learned potential, ±3 kJ/mol)

{"reaction": "C1CNC2CCC2CN1 + [H][H] (hydrogen) -> CCC1CCNCCN1", "delta_h_kj_per_mol": -127, "gibbs_energy_of_reaction_kj_per_mol": -96}
{"reaction": "C1CNC2CCC2CN1 + ClCl (chlorine) -> ClC1NCCNC2CCC12 + Cl (hydrogen chloride)", "delta_h_kj_per_mol": -149, "gibbs_energy_of_reaction_kj_per_mol": -146}
{"reaction": "N#CCS(=O)(=O)NCN + ClCl (chlorine) -> N#CC(Cl)S(=O)(=O)NCN + Cl (hydrogen chloride)", "delta_h_kj_per_mol": -83, "gibbs_energy_of_reaction_kj_per_mol": -80}
{"reaction": "N#CCS(=O)(=O)NCN + ClCl (chlorine) -> N#CCS(=O)(=O)NC(N)Cl + Cl (hydrogen chloride)", "delta_h_kj_per_mol": -129, "gibbs_energy_of_reaction_kj_per_mol": -126}
{"reaction": "OCCC1CCCN1 + ClCl (chlorine) -> OCCC1(Cl)CCCN1 + Cl (hydrogen chloride)", "delta_h_kj_per_mol": -155, "gibbs_energy_of_reaction_kj_per_mol": -153}
{"reaction": "OCCC1CCCN1 -> C=CC1CCCN1 + O (water)", "delta_h_kj_per_mol": 47, "gibbs_energy_of_reaction_kj_per_mol": -3}